Isomers, calculated (isolated molecules, 298.15 K)

C8H12N2S (±2 kJ/mol)

isomer,enthalpy above the lowest of these (kJ/mol)
CSc1ncc(C(C)C)cn1,7.5
CSc1cc(N(C)C)ccn1,45.3
CSc1cccc(N(C)C)n1,29.9
CC(C)(C)c1ncc(S)cn1,3.9
CSc1cnc(C(C)C)nc1,14.3
CSc1ccc(N(C)C)nc1,46.9
CSc1ccc(N(C)C)cn1,64.5
CSc1cc(C)nc(CN)c1,3.7
CSc1ccnc(N(C)C)c1,39.4
CC(C)(C)c1cnc(S)cn1,11.6
CSc1cnc(C(C)C)cn1,18.4
CC(C)(C)c1cnc(S)nc1,0.0

C13H16O (±1 kJ/mol)

isomer,enthalpy above the lowest of these (kJ/mol)
OCC/C=C/C=C\Cc1ccccc1,11.0
OCC/C=C/C=C/Cc1ccccc1,0.0
OCC/C=C\C=C\Cc1ccccc1,3.2
OCC/C=C\C=C/Cc1ccccc1,10.7

C12H10F2N6O3 (±1.4 kJ/mol)

isomer,enthalpy above the lowest of these (kJ/mol)
NC(=O)c1cc(/C=C/c2n[nH]nc2C(=O)O)c(N)c(C(F)F)n1,0.0
NC(=O)c1cc(/C=C\c2n[nH]nc2C(=O)O)c(N)c(C(F)F)n1,5.9

C7H12N4O (±0.9 kJ/mol)

isomer,enthalpy above the lowest of these (kJ/mol)
CN/C(C)=C\c1nonc1NC,0.0
CN/C(C)=C/c1nonc1NC,12.6

C14H13NO (±1.1 kJ/mol)

isomer,enthalpy above the lowest of these (kJ/mol)
O[C@H](/C=C\c1ccncc1)c1ccccc1,9.7
O[C@H](/C=C/c1ccncc1)c1ccccc1,0.0

C12H15F2N5O2S (±1.3 kJ/mol)

isomer,enthalpy above the lowest of these (kJ/mol)
O=C(CC(=O)c1nnc(C(F)(F)S)[nH]1)N[C@H]1C[C@@H]2CCN[C@H]21,106.4
O=C(CC(=O)c1nnc(C(F)(F)S)[nH]1)N[C@H]1C[C@H]2CCN[C@H]21,0.0
O=C(CC(=O)c1nnc(C(F)(F)S)[nH]1)N[C@H]1C[C@H]2CCN[C@@H]21,100.0
O=C(CC(=O)c1nnc(C(F)(F)S)[nH]1)N[C@H]1C[C@@H]2CCN[C@@H]21,3.2

C14H26N2O (±1.1 kJ/mol)

isomer,enthalpy above the lowest of these (kJ/mol)
NC[C@]12CCC[C@]13CCC[C@@H]3N[C@@H](CCO)C2,23.5
NC[C@]12CCC[C@]13CCC[C@@H]3N[C@H](CCO)C2,0.0
NC[C@]12CCC[C@]13CCC[C@H]3N[C@@H](CCO)C2,10.5
NC[C@]12CCC[C@]13CCC[C@H]3N[C@H](CCO)C2,24.0

C4H11NO2 (±1.4 kJ/mol)

isomer,enthalpy above the lowest of these (kJ/mol)
CN(C)C(C)(O)O,42.3
N[C@H](O)CCCO,42.4
CCC(O)(O)CN,0.0
CN(C)CC(O)O,73.0
CO[C@](C)(O)CN,46.8
CO[C@H](O)CCN,70.5